Interaction energies, computed (isolated molecules, molecules kept rigid in the shapes that they have in contact, zero with the same shapes far apart, ±0.4 kJ/mol)

**formaldehyde, C=O and dimethyl ether, COC, C···O**

distance (Å)  energy (kJ/mol)
2.31          -7
2.51          -16
2.71          -18
2.91          -17
3.11          -14
3.41          -11
3.71          -8
4.21          -5
4.71          -3
5.71          -1
6.71          -1
8.71          0

**C=CCC(C)=O and toluene, Cc1ccccc1, C···C**

distance (Å)  energy (kJ/mol)
2.96          -14
3.16          -24
3.36          -26
3.56          -25
3.76          -22
4.06          -17
4.36          -13
4.86          -8
5.36          -5
6.36          -2
7.36          -1
9.36          0

**[SiH3]CCl and benzene, c1ccccc1, Si···C**

distance (Å)  energy (kJ/mol)
3.28          -10
3.48          -17
3.68          -19
3.88          -18
4.08          -16
4.38          -12
4.68          -9
5.18          -6
5.68          -4
6.68          -2
7.68          -1
9.68          0

**CCC(O)=C=O and ethane, CC, C···C**

distance (Å)  energy (kJ/mol)
3.16          -5
3.36          -11
3.56          -12
3.76          -11
3.96          -10
4.26          -7
4.56          -5
5.06          -3
5.56          -2
6.56          -1
7.56          0
9.56          0

**Cl/C=C/CBr and ethylene, C=C, Br···C**

distance (Å)  energy (kJ/mol)
3.50          -9
3.70          -12
3.90          -13
4.10          -13
4.30          -12
4.60          -9
4.90          -7
5.40          -5
5.90          -3
6.90          -1
7.90          -1
9.90          0

**bromide, [Br-] and hydrogen, [H][H], Br···H**

distance (Å)  energy (kJ/mol)
2.52          -5
2.72          -8
2.92          -9
3.12          -8
3.32          -7
3.62          -6
3.92          -5
4.42          -3
4.92          -2
5.92          -1
6.92          -1
8.92          0